# Heats of reaction (computed, gas phase, 298.15 K, ±3 kJ/mol)

reaction	type	heat of reaction (kJ/mol)	ΔG (kJ/mol)	log10 K
COC(=O)c1cccc(N(C)CCl)c1 + hydrogen chloride, Cl → COC(=O)c1cccc(N(C)C)c1 + chlorine, ClCl	reverse of the chlorination of a saturated carbon	138.4	134.7	-23.6
CN(C)c1cccc(C(=O)O)c1 + methanol, CO → COC(=O)c1cccc(N(C)C)c1 + water, O	reverse of the hydrolysis of the C(=O)-O bond	-20.2	-14.8	2.6
COC(=O)c1cc(N)cc([N+](=O)[O-])c1 + water, O → COC(=O)c1cccc(N)c1 + nitric acid, O[N+](=O)[O-]	reverse of the nitration of the aromatic ring with nitric acid	126.7	120.8	-21.2
COC(=O)c1cc(N)ccc1Cl + hydrogen chloride, Cl → COC(=O)c1cccc(N)c1 + chlorine, ClCl	reverse of the chlorination of the aromatic ring	99.8	97.8	-17.1
COC(=O)c1cc(NC(C)=O)ccc1[N+](=O)[O-] + water, O → COC(=O)c1cccc(NC(C)=O)c1 + nitric acid, O[N+](=O)[O-]	reverse of the nitration of the aromatic ring with nitric acid	100.3	94.5	-16.6
ethane, CC + COC(=O)c1cccc(NC=O)c1 → COC(=O)c1cccc(NC(C)=O)c1 + methane, C	reverse of the exchange of groups with methane	-36.5	-35.9	6.3
COCc1cccc(C(O)O)c1 → COCc1cccc(C=O)c1 + water, O	reverse of the hydration of the carbonyl group	13.4	-34.2	6.0
CN=Cc1cccc(COC)c1 + water, O → COCc1cccc(C=O)c1 + methylamine, CN	reverse of the imine formation with methylamine	19.6	14.6	-2.6
COC(Cl)c1cccc(OC(F)(F)F)c1 + hydrogen chloride, Cl → COCc1cccc(OC(F)(F)F)c1 + chlorine, ClCl	reverse of the chlorination of a saturated carbon	138.0	134.7	-23.6
FC(F)(F)Oc1cccc(COCCl)c1 + hydrogen chloride, Cl → COCc1cccc(OC(F)(F)F)c1 + chlorine, ClCl	reverse of the chlorination of a saturated carbon	136.0	131.3	-23.0
COc1cccc(C(C)(O)OC)c1 → COc1cccc(C(C)=O)c1 + methanol, CO	reverse of the addition of methanol to the carbonyl group	27.7	-27.9	4.9
COc1cccc(C(C)(O)O)c1 → COc1cccc(C(C)=O)c1 + water, O	reverse of the hydration of the carbonyl group	10.5	-39.0	6.8
COc1cc(C(F)(F)F)ccc1[N+](=O)[O-] + water, O → COc1cccc(C(F)(F)F)c1 + nitric acid, O[N+](=O)[O-]	reverse of the nitration of the aromatic ring with nitric acid	96.7	91.6	-16.1
FC(F)(F)c1cccc(OCCl)c1 + hydrogen chloride, Cl → COc1cccc(C(F)(F)F)c1 + chlorine, ClCl	reverse of the chlorination of a saturated carbon	123.1	120.2	-21.1
COc1cc(C2CC2)ccc1Cl + hydrogen chloride, Cl → COc1cccc(C2CC2)c1 + chlorine, ClCl	reverse of the chlorination of the aromatic ring	115.9	113.7	-19.9
COc1cc(C2CC2)ccc1[N+](=O)[O-] + water, O → COc1cccc(C2CC2)c1 + nitric acid, O[N+](=O)[O-]	reverse of the nitration of the aromatic ring with nitric acid	106.8	101.5	-17.8
COc1cc(CF)cc([N+](=O)[O-])c1 + water, O → COc1cccc(CF)c1 + nitric acid, O[N+](=O)[O-]	reverse of the nitration of the aromatic ring with nitric acid	128.0	122.0	-21.4
COc1cccc(C(F)Cl)c1 + hydrogen chloride, Cl → COc1cccc(CF)c1 + chlorine, ClCl	reverse of the chlorination of a saturated carbon	129.6	125.8	-22.0
methylamine, CN + COc1cccc(C)c1 → COc1cccc(CN)c1 + methane, C	reverse of the exchange of groups with methane	-18.1	-7.8	1.4
NCc1cccc(OCCl)c1 + hydrogen chloride, Cl → COc1cccc(CN)c1 + chlorine, ClCl	reverse of the chlorination of a saturated carbon	125.6	123.0	-21.6
COc1ccc(Cl)c(F)c1 + hydrogen chloride, Cl → COc1cccc(F)c1 + chlorine, ClCl	reverse of the chlorination of the aromatic ring	110.2	108.2	-19.0
COc1cc(F)cc([N+](=O)[O-])c1 + water, O → COc1cccc(F)c1 + nitric acid, O[N+](=O)[O-]	reverse of the nitration of the aromatic ring with nitric acid	123.2	117.5	-20.6
CN(C)c1cccc(OCCl)c1 + hydrogen chloride, Cl → COc1cccc(N(C)C)c1 + chlorine, ClCl	reverse of the chlorination of a saturated carbon	127.5	124.2	-21.8
COc1cc(N(C)C)ccc1Cl + hydrogen chloride, Cl → COc1cccc(N(C)C)c1 + chlorine, ClCl	reverse of the chlorination of the aromatic ring	113.5	110.4	-19.3